**Electron affinities of radicals (computed, isolated molecules, 298.15 K, from a machine-learned potential, ±0.02 eV)**

radical,anion,electron affinity (eV)
[CH2]C(=O)Nc1ccncc1C1CC1,[CH2-]C(=O)Nc1ccncc1C1CC1,2.194
[CH2]C(=O)Nc1ccncc1CO,[CH2-]C(=O)Nc1ccncc1CO,2.212
[CH2]C(=O)Nc1ccncc1C(C)C,[CH2-]C(=O)Nc1ccncc1C(C)C,2.216
[CH2]C(=O)Nc1ccncc1C(C)=O,[CH2-]C(=O)Nc1ccncc1C(C)=O,2.309
[CH2]C(=O)Nc1ccncc1C(=O)O,[CH2-]C(=O)Nc1ccncc1C(=O)O,2.354
[CH2]C(=O)Nc1ccncc1C=O,[CH2-]C(=O)Nc1ccncc1C=O,2.421
[CH2]C(=O)Nc1ccncc1C(F)(F)F,[CH2-]C(=O)Nc1ccncc1C(F)(F)F,2.582
[CH2]C(=O)c1cnccc1NC(C)=O,[CH2-]C(=O)c1cnccc1NC(C)=O,2.841
CC(=O)[N]c1ccncc1C1CC1,CC(=O)[N-]c1ccncc1C1CC1,3.055
CC(=O)[N]c1ccncc1C(C)C,CC(=O)[N-]c1ccncc1C(C)C,3.115
CC(=O)[N]c1ccncc1C(=O)O,CC(=O)[N-]c1ccncc1C(=O)O,3.371
CC(=O)[N]c1ccncc1C(F)(F)F,CC(=O)[N-]c1ccncc1C(F)(F)F,3.386
CC(=O)[N]c1ccncc1C(C)=O,CC(=O)[N-]c1ccncc1C(C)=O,3.474
CC(=O)[N]c1ccncc1CO,CC(=O)[N-]c1ccncc1CO,3.477
CC(=O)[N]c1ccncc1C=O,CC(=O)[N-]c1ccncc1C=O,3.583
CC(=O)Nc1ccncc1C([O])=O,CC(=O)Nc1ccncc1C(=O)[O-],4.454